# Enthalpies of homolysis, computed (isolated molecules, 298.15 K, some bonds left out, machine-learned potential, ±0.5 kcal/mol)

## N#CC1CCN(C2CC2)C1

bond  radicals formed                            enthalpy of homolysis (kcal/mol)
C-N   N#CC1CC[N]C1 + [CH]1CC1                    89.1
C-H   N#C[C]1CCN(C2CC2)C1 + hydrogen atom, [H]   89.2
C-H   N#CC1C[CH]N(C2CC2)C1 + hydrogen atom, [H]  91.6
C-H   N#CC1[CH]N(C2CC2)CC1 + hydrogen atom, [H]  91.7
C-H   N#CC1[CH]CN(C2CC2)C1 + hydrogen atom, [H]  98.9
C-H   N#CC1CCN([C]2CC2)C1 + hydrogen atom, [H]   100.5
C-H   N#CC1CCN(C2[CH]C2)C1 + hydrogen atom, [H]  109.6
C-C   [C]#N + [CH]1CCN(C2CC2)C1                  118.4

## N#CC1CCN(Cc2ccccc2)C1

bond  radicals formed                                 enthalpy of homolysis (kcal/mol)
C-N   N#CC1CC[N]C1 + benzyl radical, [CH2]c1ccccc1    67.2
C-H   N#CC1CCN([CH]c2ccccc2)C1 + hydrogen atom, [H]   85.2
C-H   N#C[C]1CCN(Cc2ccccc2)C1 + hydrogen atom, [H]    89.3
C-H   N#CC1[CH]N(Cc2ccccc2)CC1 + hydrogen atom, [H]   91.4
C-H   N#CC1C[CH]N(Cc2ccccc2)C1 + hydrogen atom, [H]   91.7
C-C   [CH2]N1CCC(C#N)C1 + phenyl radical, [c]1ccccc1  96.1
C-H   N#CC1[CH]CN(Cc2ccccc2)C1 + hydrogen atom, [H]   99.0
C-H   N#CC1CCN(Cc2c[c]ccc2)C1 + hydrogen atom, [H]    112.7
C-H   N#CC1CCN(Cc2[c]cccc2)C1 + hydrogen atom, [H]    112.8
C-H   N#CC1CCN(Cc2cc[c]cc2)C1 + hydrogen atom, [H]    112.9
C-C   [C]#N + [CH]1CCN(Cc2ccccc2)C1                   118.3

## N#CC1CCN(F)C1

bond  radicals formed                        enthalpy of homolysis (kcal/mol)
F-N   N#CC1CC[N]C1 + fluorine atom, [F]      68.9
C-H   N#C[C]1CCN(F)C1 + hydrogen atom, [H]   89.9
C-H   N#CC1[CH]CN(F)C1 + hydrogen atom, [H]  99.4
C-C   [C]#N + FN1C[CH]CC1                    117.6

## N#CC1CCN(c2ccccc2)C1

bond  radicals formed                               enthalpy of homolysis (kcal/mol)
C-H   N#CC1[CH]N(c2ccccc2)CC1 + hydrogen atom, [H]  89.2
C-H   N#CC1C[CH]N(c2ccccc2)C1 + hydrogen atom, [H]  89.7
C-H   N#C[C]1CCN(c2ccccc2)C1 + hydrogen atom, [H]   89.7
C-N   N#CC1CC[N]C1 + phenyl radical, [c]1ccccc1     95.3
C-H   N#CC1[CH]CN(c2ccccc2)C1 + hydrogen atom, [H]  99.4
C-H   N#CC1CCN(c2c[c]ccc2)C1 + hydrogen atom, [H]   112.4
C-H   N#CC1CCN(c2[c]cccc2)C1 + hydrogen atom, [H]   112.5
C-H   N#CC1CCN(c2cc[c]cc2)C1 + hydrogen atom, [H]   113.9
C-C   [C]#N + [CH]1CCN(c2ccccc2)C1                  117.7

## N#CC1CCNC1

bond  radicals formed                     enthalpy of homolysis (kcal/mol)
C-H   N#C[C]1CCNC1 + hydrogen atom, [H]   89.2
C-H   N#CC1C[CH]NC1 + hydrogen atom, [H]  91.0
C-H   N#CC1[CH]NCC1 + hydrogen atom, [H]  91.2
N-H   N#CC1CC[N]C1 + hydrogen atom, [H]   92.3
C-H   N#CC1[CH]CNC1 + hydrogen atom, [H]  98.6
C-C   [C]#N + [CH]1CCNC1                  118.2

## N#CN1CCC(C(F)(F)F)C1

bond  radicals formed                               enthalpy of homolysis (kcal/mol)
C-H   N#CN1[CH]C(C(F)(F)F)CC1 + hydrogen atom, [H]  92.5
C-H   N#CN1[CH]CC(C(F)(F)F)C1 + hydrogen atom, [H]  93.8
C-C   N#CN1C[CH]CC1 + F[C](F)F                      97.4
C-H   N#CN1C[CH]C(C(F)(F)F)C1 + hydrogen atom, [H]  99.2
C-H   N#CN1CC[C](C(F)(F)F)C1 + hydrogen atom, [H]   99.3
C-N   [C]#N + FC(F)(F)C1CC[N]C1                     106.9
C-F   N#CN1CCC([C](F)F)C1 + fluorine atom, [F]      127.5